Conformers (calculated, gas phase, atoms numbered as in the SMILES, hydrogens last, machine-learned potential, ±0.4 kJ/mol):

C=CCOC(=O)[C@@H](N)CN

| conformer | shape | relative energy (kJ/mol) |
| --- | --- | --- |
| 1 | C1-C2-C3-O4 114°; C2-C3-O4-C5 79°; C3-O4-C5-O6 -1°; O4-C5-C7-N8 160°; C5-C7-N8-H17 -74° | 0.0 |
| 2 | C1-C2-C3-O4 117°; C2-C3-O4-C5 80°; C3-O4-C5-O6 -2°; O4-C5-C7-N8 165°; C5-C7-N8-H17 38° | 0.4 |
| 3 | C1-C2-C3-O4 -125°; C2-C3-O4-C5 -175°; C3-O4-C5-O6 -1°; O4-C5-C7-N8 164°; C5-C7-N8-H17 41° | 0.6 |
| 4 | C1-C2-C3-O4 -115°; C2-C3-O4-C5 86°; C3-O4-C5-O6 3°; O4-C5-C7-N8 -171°; C5-C7-N8-H17 -138°; hydrogen bond N8-H···O6 2.19 Å | 4.5 |
| 5 | C1-C2-C3-O4 1°; C2-C3-O4-C5 -172°; C3-O4-C5-O6 -1°; O4-C5-C7-N8 162°; C5-C7-N8-H17 47° | 7.9 |

C=CCOC(=O)[C@@H](N)NC(C)=O

| conformer | shape | relative energy (kJ/mol) |
| --- | --- | --- |
| 1 | C1-C2-C3-O4 -7°; C2-C3-O4-C5 165°; C3-O4-C5-O6 2°; O4-C5-C7-N8 -161°; C5-C7-N8-H19 -147° | 0.0 |
| 2 | C1-C2-C3-O4 124°; C2-C3-O4-C5 176°; C3-O4-C5-O6 3°; O4-C5-C7-N8 -148°; C5-C7-N8-H19 -35° | 2.4 |
| 3 | C1-C2-C3-O4 117°; C2-C3-O4-C5 80°; C3-O4-C5-O6 1°; O4-C5-C7-N8 63°; C5-C7-N8-H19 -171° | 2.7 |
| 4 | C1-C2-C3-O4 -4°; C2-C3-O4-C5 87°; C3-O4-C5-O6 3°; O4-C5-C7-N8 59°; C5-C7-N8-H19 -58° | 3.0 |
| 5 | C1-C2-C3-O4 123°; C2-C3-O4-C5 175°; C3-O4-C5-O6 0°; O4-C5-C7-N8 61°; C5-C7-N8-H19 -171° | 3.8 |

C=CCOC(=O)[C@@H](N)O

| conformer | shape | relative energy (kJ/mol) |
| --- | --- | --- |
| 1 | C1-C2-C3-O4 -116°; C2-C3-O4-C5 -82°; C3-O4-C5-O6 2°; O4-C5-C7-N8 91°; C5-C7-N8-H16 -178°; hydrogen bond O9-H···O6 2.24 Å | 0.0 |
| 2 | C1-C2-C3-O4 125°; C2-C3-O4-C5 177°; C3-O4-C5-O6 2°; O4-C5-C7-N8 91°; C5-C7-N8-H16 63°; hydrogen bond O9-H···O6 2.23 Å | 0.2 |